# Isomers, computed (gas phase, 298.15 K)

## C8H13NO2 (±0.02 eV)

isomer,ΔH relative to the lowest isomer listed (eV)
COC[C@@H]1NC(=O)[C@H]1C1CC1,2.086
CCC(=O)O/N=C/C1CCC1,2.556
NC(=O)CC(=O)CC1CCC1,0.590
C=C(C)CC(=N)OCC(C)=O,1.199
CC(C)(C)C[C@@H](C#N)C(=O)O,0.000
C=C(/C=C/OC(C)=O)N(C)C,1.604
C=C[C@@H]1C[C@@H](N(C)C)OC1=O,1.065
CC(C)(C)c1cc(CO)no1,1.741

## C11H15NO2 (±0.01 eV)

isomer,ΔH relative to the lowest isomer listed (eV)
C#C[C@@H]1C[C@@H]2CN[C@@H]2C[C@@H]1C(=O)OC,0.107
C#C[C@@H]1C[C@H]2CN[C@@H]2C[C@@H]1C(=O)OC,0.368
C#C[C@@H]1C[C@@H]2CN[C@@H]2C[C@H]1C(=O)OC,0.000
C#C[C@@H]1C[C@@H]2CN[C@H]2C[C@@H]1C(=O)OC,0.409

## C10H18N2O5S2 (±0.013 eV)

isomer,ΔH relative to the lowest isomer listed (eV)
CN[C@@H](O)S(=O)(=O)[C@@H]1CO[C@H]2CN(C(C)=O)CS[C@H]21,0.000
CN[C@@H](O)S(=O)(=O)[C@@H]1CO[C@@H]2CN(C(C)=O)CS[C@H]12,0.226
CN[C@@H](O)S(=O)(=O)[C@H]1CO[C@@H]2CN(C(C)=O)CS[C@H]21,0.165
CN[C@@H](O)S(=O)(=O)[C@H]1CO[C@@H]2CN(C(C)=O)CS[C@@H]21,0.022

## C11H13NOS (±0.01 eV)

isomer,ΔH relative to the lowest isomer listed (eV)
c1ccc(O[C@@H]2N[C@H]3SCC[C@H]23)cc1,1.163
c1ccc(O[C@@H]2N[C@@H]3SCC[C@H]32)cc1,1.157
c1ccc(O[C@@H]2N[C@H]3SCC[C@@H]23)cc1,0.010
c1ccc(O[C@@H]2N[C@@H]3SCC[C@@H]32)cc1,0.000

## C14H16F2 (±0.011 eV)

isomer,ΔH relative to the lowest isomer listed (eV)
FC(F)[C@@H]1C=CCC[C@H]1Cc1ccccc1,0.000
FC(F)[C@@H]1C=CCC[C@@H]1Cc1ccccc1,0.072

## C12H13NOS (±0.011 eV)

isomer,ΔH relative to the lowest isomer listed (eV)
C[S@@](=O)/C=C/C=C/C=C/c1ccncc1,0.000
C[S@@](=O)/C=C/C=C/C=C\c1ccncc1,0.111
C[S@@](=O)\C=C/C=C/C=C/c1ccncc1,0.098
C[S@@](=O)/C=C/C=C\C=C/c1ccncc1,0.170

## C11H11F2NO3 (±0.012 eV)

isomer,ΔH relative to the lowest isomer listed (eV)
COc1ccc(/C=N\OC(=O)CC(F)F)cc1,0.074
COc1ccc(/C=N/OC(=O)CC(F)F)cc1,0.000

## C5H8NO2P (±0.018 eV)

isomer,ΔH relative to the lowest isomer listed (eV)
CP(C)C#CC[N+](=O)[O-],4.445
CP(C)C=C=C[N+](=O)[O-],4.433
N#CCC[P@@H]CC(=O)O,0.000
CP(C)c1cc(O)no1,1.527
CP(C)c1cc(O)on1,1.614